## Calculated geometry (isolated molecules, Å, at the energy minimum)

### COCSC(=O)CCF, C5H9FO2S

18
C5H9FO2S
C 2.095 0.169 1.521
H -2.479 -0.402 -1.562
H 0.813 -1.996 0.991
C 1.604 -1.757 0.276
H -2.626 1.373 0.212
S 0.767 -1.002 -1.159
O -0.983 -0.547 0.773
H 2.080 -2.659 -0.095
H 1.601 0.860 0.834
C -1.651 0.284 -1.367
H 2.951 0.660 1.972
H 1.385 -0.132 2.293
O 2.599 -0.962 0.829
C -0.716 -0.409 -0.395
H -1.148 0.488 -2.311
C -2.197 1.558 -0.770
F -1.158 2.465 -0.615
H -2.938 2.011 -1.426

Rotational constants (GHz): 2.263, 0.798, 0.704

### CC(=O)N[C@H](O)C(=O)Cc1cccs1, C9H11NO3S

25
C9H11NO3S
H 0.035 -2.382 0.245
S 0.104 0.277 2.956
H 0.863 -1.452 -4.236
C 1.082 1.574 3.495
C -0.759 1.291 1.869
C -0.209 -0.642 -0.466
C -1.283 0.441 -0.404
O -1.652 1.004 -1.409
H -0.494 -0.487 -2.543
C 1.101 -2.291 -3.586
C -1.834 0.757 0.967
C 0.917 -1.959 -2.131
C -0.293 2.576 1.926
H 0.446 -3.124 -3.837
H -2.621 1.497 0.840
H 1.832 1.408 4.249
H -0.700 3.373 1.320
O 1.503 -2.562 -1.238
H 1.259 3.680 3.057
N 0.034 -0.977 -1.840
H 0.715 -0.255 -0.023
C 0.764 2.742 2.862
H 2.127 -2.606 -3.743
O -0.678 -1.729 0.289
H -2.261 -0.156 1.380

Rotational constants (GHz): 1.164, 0.338, 0.302

### O=C/C=C/CCl, C4H5ClO

11
C4H5ClO
H -0.426 1.468 -0.655
C 1.256 0.236 1.153
H -1.503 -1.362 -1.433
Cl 0.840 -0.195 2.840
H 1.284 1.319 1.092
C -0.494 0.389 -0.612
C 0.255 -0.342 0.220
H 2.250 -0.167 0.974
H 0.142 -1.421 0.235
O -2.152 0.337 -2.300
C -1.453 -0.262 -1.515

Rotational constants (GHz): 13.601, 0.938, 0.918

### O=C/C=C\CCl, C4H5ClO

11
C4H5ClO
H -0.025 -1.800 1.074
H -1.082 1.920 -0.070
Cl -0.828 -2.675 -0.948
H 1.277 2.487 -0.197
C -0.871 -0.161 -0.002
C -0.061 -1.410 0.059
C -0.390 1.091 0.005
C 1.040 1.442 0.063
H 0.953 -1.267 -0.293
O 1.929 0.676 0.371
H -1.943 -0.303 -0.063

Rotational constants (GHz): 7.474, 1.355, 1.191

### Cc1c(C(=O)CF)cnc(C(N)=O)c1C(F)(F)F, C10H8F4N2O2

26
C10H8F4N2O2
F -2.934 -0.878 -1.544
H 2.960 2.563 1.715
C 0.711 0.982 0.270
N -0.046 -3.867 0.930
C -0.289 0.663 -0.665
C 1.194 -0.012 1.115
C -0.731 -0.667 -0.684
H -0.877 2.681 -1.039
O -2.120 -3.027 0.507
H 1.995 0.198 1.810
H -0.314 1.835 -2.464
H 0.868 -3.588 1.237
H 1.823 3.926 1.625
C -0.890 1.722 -1.548
F -1.341 -0.533 -2.948
C 1.351 2.326 0.314
C -0.262 -1.557 0.290
H -1.913 1.476 -1.810
H -0.445 -4.707 1.310
C -0.916 -2.893 0.571
C 1.908 2.842 1.631
F 1.231 2.339 2.722
N 0.716 -1.251 1.143
O 1.498 3.013 -0.673
F -1.524 -2.444 -2.024
C -1.653 -1.141 -1.790

Rotational constants (GHz): 0.658, 0.303, 0.228

### C=C[C@H]1CC=CC(=O)C1, C8H10O

19
C8H10O
C 1.242 -0.701 1.597
H -0.127 0.609 -3.901
H -1.751 0.743 2.481
H 0.343 -0.037 3.470
H 0.622 1.754 -2.659
C 0.106 0.826 -2.869
H -1.867 -0.562 0.142
O 2.294 -1.051 2.097
H 1.895 -0.971 -0.407
C -0.225 -0.015 -1.891
C 0.949 -0.897 0.127
H 0.435 -1.859 0.024
H 0.593 1.164 -0.335
C -1.231 0.300 0.372
H -1.798 1.183 0.072
C -0.970 0.340 1.848
C 0.062 0.213 -0.440
C 0.168 -0.095 2.405
H -0.740 -0.941 -2.133

Rotational constants (GHz): 3.011, 1.145, 0.883